Computed enthalpies of homolysis (gas phase, 298.15 K, from a machine-learned potential, ±0.02 eV):

**C#CCC(O)C=CC=O**

bond,radicals formed,enthalpy of homolysis (eV)
C-C,[C]#C + [CH2]C(O)C=CC=O,5.497
C-C,C#C[CH2] + O=CC=C[CH]O,2.126
C-O,C#CC[CH]C=CC=O + [OH],3.479
C-C,C#CC[CH]O + [CH]=CC=O,4.310
C-C,[CH]=CC(O)CC#C + [CH]=O,4.246
C-H,[C]#CCC(O)C=CC=O + [H],5.785
C-H,C#C[CH]C(O)C=CC=O + [H],3.966
C-H,C#CC[C](O)C=CC=O + [H],2.936
O-H,C#CCC([O])C=CC=O + [H],4.699
C-H,C#CCC(O)[C]=CC=O + [H],4.747
C-H,C#CCC(O)C=[C]C=O + [H],4.780
C-H,C#CCC(O)C=C[C]=O + [H],3.915

**C#CNC(=O)c1c(Br)cnnc1C(=C)CCCO**

bond,radicals formed,enthalpy of homolysis (eV)
C-N,[C]#C + C=C(CCCO)c1nncc(Br)c1C([NH])=O,5.500
C-N,C#C[NH] + C=C(CCCO)c1nncc(Br)c1[C]=O,3.268
C-C,C#CN[C]=O + C=C(CCCO)c1[c]c(Br)cnn1,4.237
C-Br,C#CNC(=O)c1[c]cnnc1C(=C)CCCO + [Br],3.418
C-C,C#CNC(=O)c1[c]nncc1Br + C=[C]CCCO,4.996
C-C,C#CNC(=O)c1c(Br)cnnc1[C]=C + [CH2]CCO,4.314
C-C,C#CNC(=O)c1c(Br)cnnc1C([CH2])=C + [CH2]CO,3.481
C-C,C#CNC(=O)c1c(Br)cnnc1C(=C)C[CH2] + [CH2]O,3.898
C-O,C#CNC(=O)c1c(Br)cnnc1C(=C)CC[CH2] + [OH],4.198
C-H,[C]#CNC(=O)c1c(Br)cnnc1C(=C)CCCO + [H],5.404
N-H,C#C[N]C(=O)c1c(Br)cnnc1C(=C)CCCO + [H],4.166
C-H,C#CNC(=O)c1c(Br)[c]nnc1C(=C)CCCO + [H],4.806
C-H,[CH]=C(CCCO)c1nncc(Br)c1C(=O)NC#C + [H],4.843
C-H,C#CNC(=O)c1c(Br)cnnc1C(=C)[CH]CCO + [H],3.777
C-H,C#CNC(=O)c1c(Br)cnnc1C(=C)C[CH]CO + [H],4.208
C-H,C#CNC(=O)c1c(Br)cnnc1C(=C)CC[CH]O + [H],4.162
O-H,C#CNC(=O)c1c(Br)cnnc1C(=C)CCC[O] + [H],4.616

**NCc1cccc(CCCO)c1**

bond,radicals formed,enthalpy of homolysis (eV)
C-N,[NH2] + [CH2]c1cccc(CCCO)c1,3.190
C-C,[CH2]N + OCCCc1c[c]ccc1,4.117
C-C,NCc1c[c]ccc1 + [CH2]CCO,4.487
C-C,[CH2]c1cccc(CN)c1 + [CH2]CO,3.388
C-C,[CH2]Cc1cccc(CN)c1 + [CH2]O,3.796
C-O,[CH2]CCc1cccc(CN)c1 + [OH],4.113
N-H,[NH]Cc1cccc(CCCO)c1 + [H],4.340
C-H,N[CH]c1cccc(CCCO)c1 + [H],3.482
C-H,NCc1[c]ccc(CCCO)c1 + [H],4.886
C-H,NCc1c[c]cc(CCCO)c1 + [H],4.868
C-H,NCc1cc[c]c(CCCO)c1 + [H],4.884
C-H,NCc1cccc([CH]CCO)c1 + [H],3.845
C-H,NCc1cccc(C[CH]CO)c1 + [H],4.327
C-H,NCc1cccc(CC[CH]O)c1 + [H],4.099
O-H,NCc1cccc(CCC[O])c1 + [H],4.547
C-H,NCc1[c]c(CCCO)ccc1 + [H],4.888